Enthalpies of isomers (calculated, isolated molecules, 298.15 K):

**C10H10F3NO2 (±0.3 kcal/mol)**

{"isomer": "C/N=C(/COC(F)(F)F)Oc1ccccc1", "delta_h_relative_to_the_lowest_isomer_listed_kcal_per_mol": 0.0}
{"isomer": "C/N=C(\\COC(F)(F)F)Oc1ccccc1", "delta_h_relative_to_the_lowest_isomer_listed_kcal_per_mol": 1.4}

**C3H3F2N3O (±0.4 kcal/mol)**

{"isomer": "[N-]=[N+]=NC(=O)CC(F)F", "delta_h_relative_to_the_lowest_isomer_listed_kcal_per_mol": 37.1}
{"isomer": "FC(F)Nc1cnon1", "delta_h_relative_to_the_lowest_isomer_listed_kcal_per_mol": 58.5}
{"isomer": "Oc1cnnn1C(F)F", "delta_h_relative_to_the_lowest_isomer_listed_kcal_per_mol": 37.8}
{"isomer": "N#CNC(=O)NC(F)F", "delta_h_relative_to_the_lowest_isomer_listed_kcal_per_mol": 0.0}

**C7H10O4 (±0.2 kcal/mol)**

{"isomer": "O=C(O)C/C=C/C(=O)CCO", "delta_h_relative_to_the_lowest_isomer_listed_kcal_per_mol": 0.0}
{"isomer": "O=C(O)C/C=C\\C(=O)CCO", "delta_h_relative_to_the_lowest_isomer_listed_kcal_per_mol": 1.2}

**C8H14ClN (±0.2 kcal/mol)**

{"isomer": "CN(/C=C\\C1CCC1)CCl", "delta_h_relative_to_the_lowest_isomer_listed_kcal_per_mol": 3.6}
{"isomer": "CN(/C=C/C1CCC1)CCl", "delta_h_relative_to_the_lowest_isomer_listed_kcal_per_mol": 0.0}

**C16H15F3N2O (±0.3 kcal/mol)**

{"isomer": "O=C(c1cccc2ncncc12)[C@H]1CCC[C@H](C(F)(F)F)C1", "delta_h_relative_to_the_lowest_isomer_listed_kcal_per_mol": 0.2}
{"isomer": "O=C(c1cccc2ncncc12)[C@H]1CCC[C@@H](C(F)(F)F)C1", "delta_h_relative_to_the_lowest_isomer_listed_kcal_per_mol": 0.0}

**C18H23FN4O (±0.3 kcal/mol)**

{"isomer": "CCOc1c(C)cc(C(C)(C)CF)cc1C/N=C\\c1cncnn1", "delta_h_relative_to_the_lowest_isomer_listed_kcal_per_mol": 6.5}
{"isomer": "CCOc1c(C)cc(C(C)(C)CF)cc1C/N=C/c1cncnn1", "delta_h_relative_to_the_lowest_isomer_listed_kcal_per_mol": 0.0}